Bond dissociation enthalpies (calculated, gas phase, 298.15 K, some bonds left out, machine-learned potential, ±0.5 kcal/mol)

**NCC(N)NC(=O)c1ccccc1**

bond	radicals formed	bond dissociation enthalpy (kcal/mol)
C-C	[CH2]N + N[CH]NC(=O)c1ccccc1	79.7
C-N	NC[CH]NC(=O)c1ccccc1 + amino radical ([NH2])	83.3
C-N	amino radical ([NH2]) + [CH2]C(N)NC(=O)c1ccccc1	89.0
C-H	NC[C](N)NC(=O)c1ccccc1 + hydrogen atom ([H])	90.7
C-H	N[CH]C(N)NC(=O)c1ccccc1 + hydrogen atom ([H])	92.4
C-N	N[CH]CN + [NH]C(=O)c1ccccc1	92.4
C-N	[NH]C(N)CN + O=[C]c1ccccc1	98.4
C-C	NCC(N)N[C]=O + phenyl radical ([c]1ccccc1)	101.2
N-H	[NH]CC(N)NC(=O)c1ccccc1 + hydrogen atom ([H])	101.3
N-H	[NH]C(CN)NC(=O)c1ccccc1 + hydrogen atom ([H])	101.4
N-H	NCC(N)[N]C(=O)c1ccccc1 + hydrogen atom ([H])	107.8
C-H	NCC(N)NC(=O)c1[c]cccc1 + hydrogen atom ([H])	111.3
C-H	NCC(N)NC(=O)c1c[c]ccc1 + hydrogen atom ([H])	112.7
C-H	NCC(N)NC(=O)c1cc[c]cc1 + hydrogen atom ([H])	112.8

**CCCOC(=O)C(O)Br**

bond	radicals formed	bond dissociation enthalpy (kcal/mol)
C-Br	CCCOC(=O)[CH]O + bromine atom ([Br])	56.1
C-C	CCCO[C]=O + O[CH]Br	89.3
C-C	ethyl radical ([CH2]C) + [CH2]OC(=O)C(O)Br	90.8
C-C	methyl radical ([CH3]) + [CH2]COC(=O)C(O)Br	91.1
C-H	CCCOC(=O)[C](O)Br + hydrogen atom ([H])	91.3
C-O	CCCOC(=O)[CH]Br + hydroxyl radical ([OH])	92.5
C-H	CC[CH]OC(=O)C(O)Br + hydrogen atom ([H])	98.9
C-H	C[CH]COC(=O)C(O)Br + hydrogen atom ([H])	99.0
C-H	[CH2]CCOC(=O)C(O)Br + hydrogen atom ([H])	101.9
C-O	CCC[O] + O=[C]C(O)Br	103.1
O-H	CCCOC(=O)C([O])Br + hydrogen atom ([H])	110.5

**C1=CC(Cc2ccccc2)C1**

bond	radicals formed	bond dissociation enthalpy (kcal/mol)
C-C	[CH]1C=CC1 + benzyl radical ([CH2]c1ccccc1)	69.2
C-H	[CH](c1ccccc1)C1C=CC1 + hydrogen atom ([H])	88.2
C-H	C1=C[C](Cc2ccccc2)C1 + hydrogen atom ([H])	89.5
C-H	[CH]1C=CC1Cc1ccccc1 + hydrogen atom ([H])	91.0
C-C	[CH2]C1C=CC1 + phenyl radical ([c]1ccccc1)	102.5
C-H	[C]1=CC(Cc2ccccc2)C1 + hydrogen atom ([H])	111.2
C-H	[C]1=CCC1Cc1ccccc1 + hydrogen atom ([H])	111.5
C-H	[c]1cccc(CC2C=CC2)c1 + hydrogen atom ([H])	112.4
C-H	[c]1ccccc1CC1C=CC1 + hydrogen atom ([H])	112.4
C-H	[c]1ccc(CC2C=CC2)cc1 + hydrogen atom ([H])	112.8